Computed reaction energies (gas phase, 298.15 K, ±0.6 to 1.3 kcal/mol)

| reaction | ΔH (kcal/mol) | Gibbs energy of reaction (kcal/mol) |
| --- | --- | --- |
| O=CCOC(=O)C(=O)O + [H][H] (hydrogen) ⇌ O=CCOC(=O)C(O)O | -7.9 | 0.0 |
| CN=CCOC(=O)C(O)O + O (water) ⇌ O=CCOC(=O)C(O)O + CN (methylamine) | 7.5 | 5.0 |
| COC(O)COC(=O)C(O)O ⇌ O=CCOC(=O)C(O)O + CO (methanol) | 13.4 | 0.4 |
| O=CC(Cl)OC(=O)C(O)O + Cl (hydrogen chloride) ⇌ O=CCOC(=O)C(O)O + ClCl (chlorine) | 26.1 | 25.7 |
| NC1(NO)CC(Cl)CCS1 + Cl (hydrogen chloride) ⇌ NC1(NO)CCCCS1 + ClCl (chlorine) | 32.8 | 31.9 |
| NC1(NO)CCCCS1=O + O (water) ⇌ NC1(NO)CCCCS1 + OO (hydrogen peroxide) | 54.9 | 53.5 |
| NC1(NO)CCC(Cl)CS1 + Cl (hydrogen chloride) ⇌ NC1(NO)CCCCS1 + ClCl (chlorine) | 31.3 | 30.6 |
| Cc1cc(C(=O)C2OC2CC(=O)c2ncns2)c(C=NO)c([N+](=O)[O-])c1 + O (water) ⇌ Cc1ccc(C=NO)c(C(=O)C2OC2CC(=O)c2ncns2)c1 + O[N+](=O)[O-] (nitric acid) | 24.3 | 22.8 |
| Cc1ccc(C=NO)c(C(=O)C2OC2C(Cl)C(=O)c2ncns2)c1 + Cl (hydrogen chloride) ⇌ Cc1ccc(C=NO)c(C(=O)C2OC2CC(=O)c2ncns2)c1 + ClCl (chlorine) | 25.3 | 24.0 |
| Cc1ccc(C=NO)c(C(=O)C2OC2CC(O)(C#N)c2ncns2)c1 ⇌ Cc1ccc(C=NO)c(C(=O)C2OC2CC(=O)c2ncns2)c1 + C#N (hydrogen cyanide) | 7.8 | -3.7 |
| Cc1ccc(C=NO)c(C(=O)C2OC2CC(=NO)c2ncns2)c1 + O (water) ⇌ Cc1ccc(C=NO)c(C(=O)C2OC2CC(=O)c2ncns2)c1 + NO (hydroxylamine) | 12.9 | 11.0 |